**Car of single atoms of O, O26, computed**

Start (Å):
O (-4.36, -0.02, 0.04); O (-3.06, -0.12, -0.03); O (-1.88, -0.02, -0.10); O (-0.52, -0.08, 0.06); O (0.66, -0.04, 0.01); O (2.05, -0.01, -0.03); O (3.32, -0.02, 0.07); O (4.35, 0.24, -0.05); O (4.34, 1.64, 0.09); O (3.28, 1.87, -0.06); O (2.13, 1.98, -0.02); O (1.51, 3.09, -0.05); O (0.42, 3.42, 0.02); O (-0.79, 3.57, -0.14); O (-1.82, 3.14, 0.06); O (-2.40, 2.18, 0.03); O (-3.67, 1.77, 0.05); O (-4.50, 1.27, 0.06); O (-1.42, -1.35, -0.07); O (-3.93, -1.44, 0.03); O (-3.22, -2.43, 0.00); O (-1.97, -2.37, -0.03); O (3.80, -1.38, -0.04); O (1.37, -1.40, -0.02); O (1.98, -2.33, -0.04); O (3.28, -2.34, -0.03)

Relaxed: 4 O3 and 7 O2 (oxygen)
Energy released: 10067 kJ/mol, ±2%

Relaxed positions (Å):
O (-7.06, 0.30, -0.40); O (-4.00, -0.43, -0.42); O (-3.10, 0.32, -0.73); O (-0.18, 1.23, -0.40); O (0.61, 0.32, -0.21); O (3.69, 0.07, 0.31); O (4.84, -0.01, 0.83); O (5.83, 0.19, 0.07); O (6.51, 3.50, 0.33); O (5.38, 3.24, 0.69); O (2.32, 2.69, 1.36); O (2.34, 3.33, 0.26); O (1.27, 3.94, -0.07); O (-1.65, 4.59, -0.79); O (-1.88, 3.87, 0.23); O (-2.97, 3.22, 0.24); O (-5.86, 2.09, -0.17); O (-6.60, 1.20, 0.37); O (-1.23, -2.24, -0.52); O (-6.14, -2.77, -0.29); O (-5.13, -3.43, -0.39); O (-1.96, -3.20, -0.52); O (5.30, -3.00, 0.15); O (1.99, -2.47, 0.09); O (1.71, -3.63, -0.09); O (4.93, -4.12, -0.10)

Heated to 2200 K, 1.5 ps at each temperature: 3 O3, 8 O2 (oxygen) and O

**Wheel of single atoms of C and O, C13O14**

Start (Å):
O 3.83 0.09 0.01
C 3.50 1.28 -0.01
O 2.94 2.42 -0.04
C 1.87 3.46 0.03
O 0.62 3.79 0.06
C -0.65 3.70 0.10
O -1.90 3.45 -0.05
C -2.92 2.29 -0.00
O -3.60 1.30 -0.02
C -3.90 -0.05 0.08
O -3.50 -1.35 -0.02
C -2.88 -2.46 -0.01
O -1.86 -3.39 0.09
C -0.68 -3.64 0.12
O 0.58 -3.66 0.03
C 1.94 -3.37 0.06
O 2.81 -2.46 0.09
C 3.50 -1.22 0.06
O -2.71 -0.06 0.05
C -1.26 -0.01 -0.08
O 0.00 -0.07 0.03
C 1.33 -0.03 -0.07
O 2.69 0.01 -0.00
C 0.03 -2.55 0.07
O 0.05 -1.33 -0.04
C 0.10 1.35 -0.04
O 0.07 2.48 0.04

Relaxed: 4 CO2, 3 C2O and 3 CO (carbon monoxide)
Energy released: 2474 kcal/mol, ±2%

Heated to 2200 K, 1.5 ps at each temperature: C4O2, 4 CO2, 4 CO (carbon monoxide) and C